# Computed geometry (gas phase, Å, at the energy minimum)

33
C10H17N5O
C 0.552 -0.058 1.313
H -1.873 -1.537 1.086
C -2.183 -0.607 0.617
H -2.316 0.161 1.386
N 1.038 -0.362 -1.029
C 2.060 -0.221 1.554
C -1.740 0.874 -1.239
N -2.153 -2.763 -3.112
H -0.934 1.315 -1.817
H 1.534 -1.084 -2.889
H 2.663 1.569 0.526
H -2.502 0.512 -1.928
C 0.135 -0.234 -0.131
H 3.590 1.288 2.004
C 2.602 1.205 1.553
H 0.369 0.220 -2.967
H -0.588 1.413 2.518
H 2.216 -0.666 2.539
C -0.452 -1.656 -2.540
H 2.520 -0.859 0.806
N -1.238 -0.218 -0.414
N -1.569 -3.493 -2.288
H -0.005 -0.780 1.909
H -2.170 1.660 -0.609
C 0.656 -0.663 -2.397
H 1.616 1.747 3.386
H -0.127 1.985 0.925
O -0.394 -2.799 -1.876
H -3.146 -0.781 0.139
C 0.211 1.393 1.778
N -1.485 -1.576 -3.324
H 1.586 3.049 2.201
C 1.526 1.968 2.321

Structure: CN(C)/C(=N\Cc1nnno1)C1CCCC1

31
C12H15FN2O
H 2.144 1.004 1.560
C 0.344 -1.669 2.528
H -0.680 -1.768 2.882
H 0.503 -2.345 1.685
C 0.947 0.058 -3.459
H 2.275 -0.646 0.912
H 2.664 -0.322 2.610
C -0.102 0.895 -3.084
C -1.879 1.438 -1.249
H -1.350 -1.316 0.611
C 1.370 -0.970 -2.622
C -0.291 -0.314 -0.993
C -1.102 -0.304 0.290
C -0.717 0.698 -1.857
H 0.506 1.443 3.119
H -2.839 0.981 0.677
C 0.738 -1.138 -1.402
H -2.654 1.664 -1.980
O 0.104 2.203 2.654
N -0.601 1.631 1.610
N 0.617 -0.277 2.204
C -2.359 0.473 -0.155
H 1.431 0.192 -4.416
H -0.439 1.678 -3.750
F 1.137 -2.153 -0.603
C 2.004 -0.050 1.787
H 2.166 -1.642 -2.906
H 1.009 -1.965 3.338
C -0.346 0.389 1.406
H -1.540 2.375 -0.806
H -3.060 -0.241 -0.589

Structure: CN(C)/C(=N\O)[C@H]1CCc2cccc(F)c21

27
C8H9ClF3N3O3
H -1.371 -0.686 1.847
F 0.791 1.175 -1.767
N 0.826 0.301 1.223
C 1.082 -1.234 -2.060
O -0.400 3.601 1.521
O 2.088 0.585 1.808
C -0.033 1.423 1.152
H -3.065 2.102 0.166
C 0.940 -0.052 -1.286
C 1.199 -2.218 -1.133
H -2.934 -0.099 1.254
N 0.528 2.549 1.411
H 2.183 1.544 1.672
H 1.107 -1.333 -3.130
Cl 0.019 -4.597 -0.631
H -1.555 2.925 -0.237
N -1.341 1.158 0.864
C 0.968 -0.393 0.030
C 1.381 -3.684 -1.293
H -2.016 1.445 -1.105
H 0.155 4.315 1.842
C -2.029 1.957 -0.137
C -1.872 -0.183 1.026
H -1.763 -0.786 0.118
F 1.493 -3.964 -2.598
F 2.497 -4.107 -0.686
O 1.120 -1.745 0.127

Structure: CN(C)/C(=N\O)N(O)c1oc(C(F)(F)Cl)cc1F

23
C8H7BrN4O3
C -1.116 1.220 -1.972
C 0.334 -1.997 -1.230
H 2.086 -0.101 0.171
H -0.410 -0.156 2.932
C 0.699 -2.996 -2.248
N 1.007 -3.809 -3.012
H 2.370 1.334 1.161
H 0.980 -1.027 2.254
C 0.550 -0.041 2.448
Br -1.851 2.904 -1.922
H 1.531 1.500 -0.376
H 1.214 0.514 3.109
C 1.659 0.856 0.489
C -0.760 0.599 0.473
O 0.492 -2.227 -0.056
O -0.923 0.679 -3.189
C -0.221 -0.730 -1.734
N 0.405 0.696 1.199
N -1.974 0.737 0.887
O -2.038 1.062 2.251
H -2.984 1.163 2.380
N -0.356 -0.567 -3.031
C -0.693 0.387 -0.986

Structure: CN(C)/C(=N\O)c1c(C(=O)C#N)noc1Br